## Calculated reaction enthalpies from bond strengths (gas phase, 298.15 K, bond dissociation enthalpies in kcal/mol, ±0.5 kcal/mol)

N#Cc1nccc(C2CC2)n1 + water (O) → hydroxycyclopropane (OC1CC1) + N#Cc1ncccn1
Broken: C-C in N#Cc1nccc(C2CC2)n1 113.7, O-H in water (O) 118.6
Formed: C-O in hydroxycyclopropane (OC1CC1) 102.7, C-H in N#Cc1ncccn1 108.0
ΔH = 232.3 - 210.7 = 21.6 kcal/mol